# Calculated conformers (isolated molecules, atoms numbered as in the SMILES, hydrogens last, from a machine-learned potential, ±0.4 kJ/mol)

## CC(=O)Nc1ccc(N)s1

conformer	shape	ΔE (kJ/mol)
1	C1-C2-N4-C5 178°; C2-N4-C5-C6 178°; C7-C8-N9-H17 132°	0.0
2	C1-C2-N4-C5 -2°; C2-N4-C5-C6 91°; C7-C8-N9-H17 17°	1.7
3	C1-C2-N4-C5 -179°; C2-N4-C5-C6 -3°; C7-C8-N9-H17 -1°	4.9
4	C1-C2-N4-C5 0°; C2-N4-C5-C6 -1°; C7-C8-N9-H17 1°	17.5

## CC(=O)Nc1ccc(O)s1

conformer	shape	ΔE (kJ/mol)
1	C1-C2-N4-C5 180°; C2-N4-C5-C6 -179°; C7-C8-O9-H17 1°	0.0
2	C1-C2-N4-C5 -178°; C2-N4-C5-C6 179°; C7-C8-O9-H17 -179°	0.6
3	C1-C2-N4-C5 -178°; C2-N4-C5-C6 -1°; C7-C8-O9-H17 1°	5.4
4	C1-C2-N4-C5 178°; C2-N4-C5-C6 1°; C7-C8-O9-H17 -179°	9.5
5	C1-C2-N4-C5 0°; C2-N4-C5-C6 -180°; C7-C8-O9-H17 2°	18.2

## CC(=O)Nc1ccc([SiH3])s1

conformer	shape	ΔE (kJ/mol)
1	C1-C2-N4-C5 178°; C2-N4-C5-C6 -179°	0.0
2	C1-C2-N4-C5 -178°; C2-N4-C5-C6 -2°	3.8
3	C1-C2-N4-C5 0°; C2-N4-C5-C6 -180°	15.1
4	C1-C2-N4-C5 0°; C2-N4-C5-C6 0°	16.5

## CC(=O)Nc1ccc([Si](C)(C)C)s1

conformer	shape	ΔE (kJ/mol)
1	C1-C2-N4-C5 -178°; C2-N4-C5-C6 179°; C7-C8-Si9-C10 119°	0.0
2	C1-C2-N4-C5 -178°; C2-N4-C5-C6 -1°; C7-C8-Si9-C10 -1°	3.1
3	C1-C2-N4-C5 -3°; C2-N4-C5-C6 80°; C7-C8-Si9-C10 100°	7.5
4	C1-C2-N4-C5 0°; C2-N4-C5-C6 -180°; C7-C8-Si9-C10 0°	13.8

## CC(=O)Nc1cccs1

conformer	shape	ΔE (kJ/mol)
1	C1-C2-N4-C5 -179°; C2-N4-C5-C6 -179°	0.0
2	C1-C2-N4-C5 178°; C2-N4-C5-C6 1°	4.8
3	C1-C2-N4-C5 0°; C2-N4-C5-C6 180°	16.2
4	C1-C2-N4-C5 1°; C2-N4-C5-C6 -1°	17.4

## CC(=O)Oc1ccc(-c2ccc(C)cc2)s1

conformer	shape	ΔE (kJ/mol)
1	C1-C2-O4-C5 -180°; C2-O4-C5-C6 -21°; C7-C8-C9-C10 -155°	0.0
2	C1-C2-O4-C5 177°; C2-O4-C5-C6 -119°; C7-C8-C9-C10 29°	0.3
3	C1-C2-O4-C5 -180°; C2-O4-C5-C6 -29°; C7-C8-C9-C10 -28°	1.7
4	C1-C2-O4-C5 1°; C2-O4-C5-C6 -91°; C7-C8-C9-C10 -150°	12.5
5	C1-C2-O4-C5 0°; C2-O4-C5-C6 -91°; C7-C8-C9-C10 -28°	12.7